Bonds broken and formed (computed, isolated molecules, 298.15 K, bond dissociation enthalpies in kJ/mol, ±1.9 kJ/mol)

CC(=O)CC#[N+][O-] + hydrogen bromide (Br) → [O-][N+]#CBr + acetone (CC(C)=O)
Broken: C-C in CC(=O)CC#[N+][O-] 370.1, Br-H in hydrogen bromide (Br) 364.7
Formed: C-Br in [O-][N+]#CBr 261.3, C-H in acetone (CC(C)=O) 403.2
ΔH = 734.8 - 664.5 = 70.3 kJ/mol